**Conformers, computed (isolated molecules, atoms numbered as in the SMILES, hydrogens last, from a machine-learned potential, ±0.1 kcal/mol)**

NC[C@H](Nc1ccns1)n1cnnc1Cc1cc2oncc2cn1:

{"conformer": "1", "shape": "H25-N1-C2-C3 -74°; N1-C2-C3-N4 -178°; C2-C3-N4-C5 169°; C3-N4-C5-C6 7°; C2-C3-N10-C11 -104°", "energy_above_the_lowest_kcal_per_mol": 0.00}
{"conformer": "2", "shape": "H25-N1-C2-C3 -80°; N1-C2-C3-N4 -178°; C2-C3-N4-C5 171°; C3-N4-C5-C6 167°; C2-C3-N10-C11 -86°; hydrogen bond N4-H···N24 2.06 Å", "energy_above_the_lowest_kcal_per_mol": 0.00}
{"conformer": "3", "shape": "H25-N1-C2-C3 -177°; N1-C2-C3-N4 -66°; C2-C3-N4-C5 171°; C3-N4-C5-C6 -10°; C2-C3-N10-C11 -84°; hydrogen bond N4-H···N24 2.00 Å", "energy_above_the_lowest_kcal_per_mol": 0.42}
{"conformer": "4", "shape": "H25-N1-C2-C3 49°; N1-C2-C3-N4 -61°; C2-C3-N4-C5 170°; C3-N4-C5-C6 165°; C2-C3-N10-C11 -84°; hydrogen bond N4-H···N24 1.99 Å", "energy_above_the_lowest_kcal_per_mol": 0.57}
{"conformer": "5", "shape": "H25-N1-C2-C3 -60°; N1-C2-C3-N4 179°; C2-C3-N4-C5 168°; C3-N4-C5-C6 62°; C2-C3-N10-C11 69°", "energy_above_the_lowest_kcal_per_mol": 0.87}

c1coc([C@H]2CN2)c1:

{"conformer": "1", "shape": "O3-C4-C5-C6 -31°", "energy_above_the_lowest_kcal_per_mol": 0.00}
{"conformer": "2", "shape": "O3-C4-C5-C6 107°", "energy_above_the_lowest_kcal_per_mol": 0.93}
{"conformer": "3", "shape": "O3-C4-C5-C6 -159°", "energy_above_the_lowest_kcal_per_mol": 1.85}

15
c1coc([C@H]2CN2)c1 conformer 1, 0.00 kcal/mol
C -0.1646 1.2262 2.1031
C 0.4031 -0.0010 2.1433
O 0.3965 -0.5719 0.9044
C -0.1924 0.3223 0.0604
C -0.3210 -0.0720 -1.3448
C 0.6790 -0.9710 -1.9653
N -0.6779 -1.4606 -1.6852
C -0.5590 1.4373 0.7411
H -0.2909 1.8964 2.9341
H 0.8401 -0.5903 2.9270
H -0.8070 0.6708 -1.9608
H 1.4844 -1.3191 -1.3344
H 0.9108 -0.8561 -3.0137
H -0.6542 -2.0109 -0.8331
H -1.0469 2.3001 0.3239

15
c1coc([C@H]2CN2)c1 conformer 2, 0.93 kcal/mol
C 1.3927 1.4349 1.4013
C 0.8631 0.5420 2.2702
O 0.1634 -0.4181 1.6033
C 0.2601 -0.1205 0.2769
C -0.4473 -1.0154 -0.6472
C -1.6966 -0.5869 -1.3264
N -0.4185 -0.5911 -2.0495
C 0.9996 1.0008 0.0929
H 1.9919 2.2905 1.6560
H 0.8891 0.4452 3.3392
H -0.3527 -2.0720 -0.4307
H -2.4269 -1.3473 -1.5644
H -2.0854 0.3981 -1.1162
H -0.3622 -1.4057 -2.6474
H 1.2296 1.4457 -0.8581

15
c1coc([C@H]2CN2)c1 conformer 3, 1.85 kcal/mol
C 1.6183 -0.9770 1.5455
C 0.4959 -0.8711 2.2956
O -0.4842 -0.2300 1.6059
C 0.0305 0.0776 0.3812
C -0.8709 0.7630 -0.5498
C -0.6064 0.7444 -2.0014
N -1.6757 -0.0957 -1.4460
C 1.3147 -0.3524 0.2930
H 2.5431 -1.4377 1.8427
H 0.2426 -1.1809 3.2922
H -1.3640 1.6408 -0.1520
H -0.8759 1.6210 -2.5730
H 0.2417 0.1886 -2.3728
H -2.5733 0.3473 -1.6045
H 1.9636 -0.2378 -0.5566

CC(C)c1nnncc1[C@H](C)F:

{"conformer": "1", "shape": "C1-C2-C4-N5 -63°; C8-C9-C10-C11 101°", "energy_above_the_lowest_kcal_per_mol": 0.00}
{"conformer": "2", "shape": "C1-C2-C4-N5 -64°; C8-C9-C10-C11 -107°", "energy_above_the_lowest_kcal_per_mol": 0.84}
{"conformer": "3", "shape": "C1-C2-C4-N5 -49°; C8-C9-C10-C11 1°", "energy_above_the_lowest_kcal_per_mol": 1.01}
{"conformer": "4", "shape": "C1-C2-C4-N5 107°; C8-C9-C10-C11 78°", "energy_above_the_lowest_kcal_per_mol": 2.57}

OB(O)C1=CCC[C@H]1Cl:

{"conformer": "1", "shape": "H10-O1-B2-O3 177°; O1-B2-O3-H11 -2°; O1-B2-C4-C5 -13°", "energy_above_the_lowest_kcal_per_mol": 0.00}
{"conformer": "2", "shape": "H10-O1-B2-O3 -175°; O1-B2-O3-H11 -174°; O1-B2-C4-C5 36°", "energy_above_the_lowest_kcal_per_mol": 0.45}
{"conformer": "3", "shape": "H10-O1-B2-O3 -1°; O1-B2-O3-H11 -2°; O1-B2-C4-C5 -5°", "energy_above_the_lowest_kcal_per_mol": 2.23}

17
OB(O)C1=CCC[C@H]1Cl conformer 1, 0.00 kcal/mol
O -2.2485 2.0063 0.3612
B -1.7213 0.7913 0.6970
O -2.4002 0.0143 1.5814
C -0.3947 0.2281 0.1036
C 0.2879 0.6880 -0.9572
C 1.5430 -0.0910 -1.2352
C 1.3327 -1.3590 -0.3976
C 0.3491 -0.9420 0.6943
Cl 1.2326 -0.3734 2.1739
H -1.6862 2.5135 -0.2238
H -3.1945 0.4462 1.9028
H 0.0003 1.5465 -1.5526
H 2.4144 0.4776 -0.9005
H 1.6840 -0.3048 -2.2939
H 2.2481 -1.7819 0.0066
H 0.8435 -2.1173 -1.0111
H -0.2901 -1.7422 1.0512

17
OB(O)C1=CCC[C@H]1Cl conformer 2, 0.45 kcal/mol
O -2.8999 0.9134 -0.7041
B -1.8083 1.0955 0.0901
O -1.9045 2.0769 1.0218
C -0.5123 0.2230 -0.0602
C 0.0113 -0.2508 -1.2026
C 1.3408 -0.9250 -1.0171
C 1.4091 -1.1141 0.5038
C 0.4348 -0.0837 1.0719
Cl 1.2975 1.4516 1.5469
H -2.8049 0.1606 -1.2867
H -1.0753 2.2260 1.4833
H -0.4353 -0.1125 -2.1797
H 2.1407 -0.2781 -1.3849
H 1.4164 -1.8674 -1.5582
H 2.4073 -1.0119 0.9202
H 1.0305 -2.1034 0.7641
H -0.0478 -0.4001 1.9913

17
OB(O)C1=CCC[C@H]1Cl conformer 3, 2.23 kcal/mol
O -1.3616 1.7227 -1.8988
B -1.3737 1.2218 -0.6268
O -2.3304 1.5052 0.3061
C -0.2424 0.2427 -0.2135
C 0.7169 -0.2439 -1.0165
C 1.6819 -1.1426 -0.2973
C 0.9452 -1.4358 1.0167
C -0.0260 -0.2680 1.1856
Cl 0.7258 1.0511 2.1834
H -2.0945 2.2989 -2.1164
H -3.0086 2.1217 0.0293
H 0.8117 0.0119 -2.0631
H 2.6236 -0.6143 -0.1276
H 1.9170 -2.0474 -0.8567
H 1.5987 -1.5596 1.8757
H 0.3528 -2.3447 0.9005
H -0.9363 -0.5195 1.7193